Calculated proton affinities (gas phase, 298.15 K, machine-learned potential, ±2 kJ/mol):

OC1CCCC(Cl)O1

ion formed: atom, proton affinity (kJ/mol)
- [OH2+]C1CCCC(Cl)O1: O, 804.9
- OC1CCCC(Cl)[OH+]1: O, 804.1

C=CCNC(=S)Nc1ccc(OC)cc1

- C=CCNC(=[SH+])Nc1ccc(OC)cc1: S, 951.8
- C=CCNC(=S)Nc1ccc([OH+]C)cc1: O, 791.3

COCC(O)C(O)C(F)(F)F

- C[OH+]CC(O)C(O)C(F)(F)F: O, 833.6
- COCC([OH2+])C(O)C(F)(F)F: O, 810.9

CC(=O)Oc1cc2cccc(C(F)(F)F)c2[nH]1

- CC(=[OH+])Oc1cc2cccc(C(F)(F)F)c2[nH]1: O, 795.2

CC(=O)CCCC[N+](=O)[O-]

- CC(=[OH+])CCCC[N+](=O)[O-]: O, 837.5